Bond lengths and angles of COC(=O)C(=O)CC(C)=O, calculated (isolated molecules, atoms numbered as in the SMILES, hydrogens last)

bond: length (Å)
- C1-O2: 1.435
- O2-C3: 1.321
- C3=O4: 1.207
- C3-C5: 1.532
- C5=O6: 1.203
- C5-C7: 1.507
- C7-C8: 1.518
- C8-C9: 1.501
- C8=O10: 1.211
- C1-H11: 1.087
- C1-H12: 1.083
- C1-H13: 1.087
- C7-H14: 1.090
- C7-H15: 1.091
- C9-H16: 1.091
- C9-H17: 1.090
- C9-H18: 1.085

angle: value (degrees)
- C1-O2-C3: 114.4
- O2-C3-O4: 125.9
- O2-C3-C5: 112.5
- O4-C3-C5: 121.5
- C3-C5-O6: 121.7
- C3-C5-C7: 113.8
- O6-C5-C7: 124.4
- C5-C7-C8: 110.3
- C7-C8-C9: 116.7
- C7-C8-O10: 120.4
- C9-C8-O10: 122.9